Distorted molecules: calculated positions (Å) and forces (eV/Å, ±0.009); atoms in the order of the SMILES, hydrogens last

## C=CCC(=O)O[C@H](C=C)Cc1ccccc1

Energy above the relaxed shape: 2.042 eV

32
positions, forces
C -5.498 -1.138 -0.253 5.142 0.424 3.106
C -4.330 -1.526 0.436 -3.171 2.409 -1.224
C -3.446 -0.503 1.120 0.606 0.885 -1.810
C -1.949 -0.761 0.719 -3.543 1.913 1.118
O -1.557 -1.705 0.159 1.330 -3.248 -1.760
O -1.251 0.256 1.082 2.054 2.522 0.730
C 0.208 0.263 0.742 -2.198 -1.483 1.875
C 0.886 1.140 1.743 1.948 -1.881 -2.013
C 0.357 1.781 2.735 4.419 2.129 1.269
C 0.334 0.633 -0.686 4.202 1.206 0.893
C 1.819 0.319 -1.082 -1.190 2.115 -0.639
C 2.783 1.328 -1.306 -4.729 1.814 2.775
C 4.024 1.025 -1.607 4.544 -0.771 -1.464
C 4.410 -0.301 -1.894 0.185 -0.646 0.182
C 3.391 -1.300 -1.751 6.322 -0.617 -1.304
C 2.193 -0.960 -1.344 -4.638 -1.906 0.420
H -6.105 -1.859 -0.601 -2.062 -2.196 -1.376
H -5.743 -0.109 -0.347 -0.218 0.615 -0.112
H -4.114 -2.566 0.540 0.268 -0.409 0.080
H -3.715 0.619 0.842 0.459 -2.442 0.622
H -3.447 -0.618 2.190 -0.292 0.092 0.553
H 0.470 -0.798 0.948 0.370 0.632 -0.479
H 1.980 1.055 1.611 -0.548 0.417 0.202
H -0.610 1.898 2.846 -4.660 0.255 0.665
H 1.021 2.443 3.354 -0.737 -0.967 -0.444
H -0.302 0.092 -1.269 -1.742 -1.445 -1.558
H 0.183 1.695 -0.785 -0.281 0.376 -0.193
H 2.490 2.374 -0.969 0.482 -1.267 -0.819
H 4.768 1.828 -1.647 -0.210 -0.395 -0.105
H 5.493 -0.573 -2.164 -1.957 0.483 0.437
H 3.756 -2.336 -1.894 -0.812 0.633 -0.050
H 1.408 -1.760 -1.347 0.659 0.755 0.423

## C=C[C@H](S)S/C=C/C

Energy above the relaxed shape: 0.627 eV

18
positions, forces
C 0.623 -1.963 1.863 2.797 2.102 -2.571
C 0.072 -0.798 2.125 -0.634 2.202 1.028
C 0.638 0.525 1.642 -0.690 0.402 0.795
S 0.990 1.571 3.113 0.052 -0.248 -0.031
S -0.565 1.482 0.641 0.413 -1.157 -0.228
C -0.566 0.339 -0.710 -0.552 3.371 -3.643
C -0.640 0.832 -2.034 0.966 -2.140 3.170
C -0.748 -0.045 -3.228 -0.985 -1.379 1.635
H 1.541 -2.000 1.174 -1.492 -0.088 1.173
H 0.211 -2.818 2.191 -1.145 -2.927 1.114
H -0.790 -0.639 2.822 0.673 -0.540 -0.812
H 1.544 0.407 1.084 0.415 -0.195 -0.366
H 1.333 2.685 2.446 -0.067 -0.164 -0.044
H -0.639 -0.688 -0.530 -0.209 -1.396 0.449
H -0.411 1.845 -2.226 -0.158 1.121 0.100
H 0.083 0.023 -3.865 1.239 0.166 -0.827
H -1.613 0.227 -3.784 -0.756 0.171 -0.619
H -0.878 -1.106 -2.909 0.133 0.696 -0.324

## C[S@](=O)[C@@H]1O[C@H]1c1ccc(C#N)cc1

Energy above the relaxed shape: 5.418 eV

23
positions, forces
C -3.065 -1.574 2.595 -1.768 -8.050 4.589
S -2.901 -1.707 0.990 1.718 -1.332 -5.500
O -2.424 -3.103 0.603 -1.031 1.466 1.007
C -1.373 -0.817 0.981 -1.483 2.339 -4.021
O -1.547 0.575 1.026 -0.183 1.505 2.568
C -1.200 0.192 -0.219 1.389 -1.527 -1.500
C 0.185 0.604 -0.758 -1.915 0.585 11.343
C 1.160 1.029 0.256 -3.244 -1.774 -1.075
C 2.388 1.262 -0.238 -0.228 3.258 19.213
C 2.706 1.277 -1.354 5.365 -1.066 -22.407
C 4.021 1.644 -1.977 6.134 1.080 0.135
N 5.202 1.881 -2.286 -6.966 -1.301 1.495
C 1.819 0.807 -2.425 -0.721 0.619 3.679
C 0.532 0.510 -1.963 3.354 0.001 -6.997
H -4.076 -2.312 2.873 2.719 2.017 -0.670
H -3.209 -0.738 3.089 -0.732 4.543 1.570
H -2.200 -2.131 3.081 -0.970 0.563 -0.438
H -0.504 -1.287 1.274 1.705 -0.868 1.218
H -1.973 0.203 -0.976 -0.320 -0.047 0.041
H 0.991 1.067 1.327 -0.416 0.044 -0.374
H 3.179 1.753 0.490 -1.580 -1.350 -1.011
H 2.023 0.684 -3.439 0.805 0.139 -1.265
H -0.157 0.260 -2.682 -1.633 -0.844 -1.600

## CC(=O)[C@H]1O[C@H]1c1ccc(C#N)cc1

Energy above the relaxed shape: 5.527 eV

23
positions, forces
C -0.563 -0.182 -2.505 7.459 -8.081 -1.750
C -0.191 -1.646 -1.753 -8.867 -0.430 -2.231
O -1.231 -2.423 -1.632 4.073 2.094 -0.106
C 1.077 -2.103 -1.383 1.457 3.068 4.115
O 2.062 -1.102 -1.264 0.553 -0.745 1.346
C 1.523 -1.329 0.105 -1.659 0.845 -7.212
C 0.766 -0.292 0.667 -4.896 1.835 3.246
C 0.986 1.054 0.543 4.744 -0.450 -3.606
C 0.301 2.155 0.994 -1.748 -5.222 1.928
C -0.706 1.745 1.815 -3.498 2.254 1.223
C -1.606 2.921 2.344 4.608 -6.166 -2.543
N -2.342 3.561 2.892 -3.283 3.344 2.249
C -1.114 0.363 2.051 -4.343 4.709 1.364
C -0.437 -0.601 1.517 3.732 -4.346 -3.277
H 0.287 -0.413 -3.373 -1.319 1.253 1.884
H -1.312 -0.252 -3.123 -5.004 0.187 -1.784
H -0.159 0.437 -1.884 1.311 4.853 3.039
H 1.246 -3.117 -1.213 0.722 -1.613 -0.460
H 2.090 -1.833 0.726 2.926 -3.018 2.446
H 1.909 1.216 -0.091 -0.988 0.266 0.646
H 0.634 3.075 1.108 1.524 4.150 -0.588
H -2.203 0.239 2.431 2.286 0.015 -0.158
H -0.758 -1.676 1.532 0.209 1.199 0.230

## COC(=O)c1cc([SiH3])no1

Energy above the relaxed shape: 2.007 eV

17
positions, forces
C -2.161 2.527 1.898 -0.404 -0.198 0.036
O -1.041 1.937 1.222 2.252 5.704 1.570
C -1.055 0.825 0.754 -11.972 -7.966 1.173
O -2.289 0.088 0.911 5.980 3.113 -0.959
C -0.085 0.135 0.089 2.961 -0.141 -1.177
C 0.071 -1.081 -0.488 -0.200 -0.221 -0.011
C 1.407 -1.054 -0.982 -0.134 0.076 0.070
Si 2.390 -2.347 -1.909 0.022 -0.054 -0.026
N 1.978 0.102 -0.708 0.097 0.194 0.059
O 1.036 0.863 -0.026 1.114 -0.279 -0.555
H -1.832 3.516 2.189 0.140 -0.040 -0.067
H -3.014 2.584 1.227 0.107 -0.133 -0.035
H -2.427 1.934 2.768 0.067 -0.110 -0.104
H -0.660 -1.866 -0.543 -0.008 0.029 0.014
H 1.690 -2.662 -3.166 -0.002 0.007 0.002
H 3.731 -1.809 -2.177 -0.017 0.005 0.009
H 2.467 -3.566 -1.085 -0.003 0.015 0.001

## NCc1cccc(/C=C/c2ccncc2)c1

Energy above the relaxed shape: 0.306 eV

30
positions, forces
N -1.098 3.394 -2.010 0.009 0.021 -0.004
C -1.974 3.498 -0.847 -0.013 -0.005 0.021
C -2.117 2.173 -0.138 0.018 0.018 -0.020
C -3.299 1.869 0.540 -0.045 -0.004 0.026
C -3.427 0.669 1.226 0.014 0.018 -0.028
C -2.377 -0.241 1.233 -0.022 0.002 0.017
C -1.186 0.040 0.558 0.015 0.001 -0.011
C -0.108 -0.950 0.600 -0.022 0.017 0.000
C 1.102 -0.829 0.034 -0.005 -0.034 0.022
C 2.173 -1.825 0.094 0.224 -0.230 0.030
C 3.413 -1.534 -0.475 -0.033 0.042 -0.013
C 4.437 -2.471 -0.415 -0.391 -0.280 0.263
N 4.318 -3.666 0.164 -0.723 -1.110 0.743
C 3.119 -4.024 0.744 0.539 6.572 -3.117
C 2.043 -3.080 0.699 0.762 -1.633 0.459
C -1.074 1.257 -0.126 0.001 -0.015 0.011
H -1.532 2.822 -2.722 -0.007 -0.009 -0.007
H -0.946 4.307 -2.415 0.001 -0.006 0.001
H -1.521 4.217 -0.161 -0.002 -0.003 -0.005
H -2.977 3.873 -1.080 0.010 -0.002 -0.002
H -4.121 2.575 0.526 0.014 -0.012 -0.003
H -4.345 0.437 1.746 -0.005 0.000 0.005
H -2.478 -1.179 1.763 0.005 -0.007 0.002
H -0.342 -1.852 1.155 0.002 -0.006 0.003
H 1.348 0.073 -0.513 0.006 -0.008 0.000
H 3.581 -0.582 -0.961 -0.009 -0.008 0.008
H 5.401 -2.249 -0.853 0.018 -0.037 0.010
H 3.036 -4.918 1.173 -0.211 -3.406 1.594
H 1.117 -3.390 1.159 -0.157 0.123 -0.002
H -0.173 1.507 -0.667 0.008 0.005 -0.004